**Reaction thermochemistry, calculated (gas phase, 298.15 K, ±0.5 to 1.3 kcal/mol)**

| reaction | reaction enthalpy (kcal/mol) |
| --- | --- |
| COC(=O)c1coc(O)n1 + ClCl ⇌ O=C(OCCl)c1coc(O)n1 + Cl | -27.8 |
| COC(=O)c1coc(O)n1 + C ⇌ COC=O + Cc1coc(O)n1 | 5.5 |
| COC(=O)c1coc(O)n1 + O[N+](=O)[O-] ⇌ COC(=O)c1nc(O)oc1[N+](=O)[O-] + O | -16.9 |
| COC(=O)c1coc(O)n1 + O ⇌ CO + O=C(O)c1coc(O)n1 | 4.8 |
| O=C(Cc1ccccc1)C(O)C1CO1 + ClCl ⇌ O=C(Cc1ccccc1)C(O)C1OC1Cl + Cl | -29.8 |
| O=C(Cc1ccccc1)C(O)C1CO1 + ClCl ⇌ O=C(C(Cl)c1ccccc1)C(O)C1CO1 + Cl | -23.9 |
| O=C(Cc1ccccc1)C(O)C1CO1 + O ⇌ OC(C1CO1)C(O)(O)Cc1ccccc1 | -7.0 |
| O=C(Cc1ccccc1)C(O)C1CO1 + C#N ⇌ N#CC(O)(Cc1ccccc1)C(O)C1CO1 | -11.3 |
| C#CCOC(=O)C(O)S + C ⇌ C#CCOC(C)=O + OCS | 2.3 |
| C#CCOC(=O)C(O)S + ClCl ⇌ C#CC(Cl)OC(=O)C(O)S + Cl | -24.8 |
| C#CCOC(=O)C(O)S + [H][H] ⇌ C=CCOC(=O)C(O)S | -43.6 |
| C#CCOC(=O)C(O)S + C ⇌ C#CCOC=O + CC(O)S | 5.6 |
| OC1CCNCS1 ⇌ O=C1CCNCS1 + [H][H] | 11.5 |
| OC1CCNCS1 + ClCl ⇌ OC1CCNC(Cl)S1 + Cl | -31.0 |
| OC1CCNCS1 + OO ⇌ O=S1CNCCC1O + O | -54.4 |
| OC1CCNCS1 + ClCl ⇌ OC1SCNCC1Cl + Cl | -32.5 |
| O=C(Nc1ncco1)NC1Cc2nnc(Sc3cc[nH]n3)nc2C1 + O[N+](=O)[O-] ⇌ O=C(Nc1ncco1)NC1Cc2nnc(Sc3n[nH]cc3[N+](=O)[O-])nc2C1 + O | -26.4 |
| O=C(Nc1ncco1)NC1Cc2nnc(Sc3cc[nH]n3)nc2C1 + ClCl ⇌ O=C(Nc1ncco1)NC1Cc2nnc(Sc3cc[nH]n3)nc2C1Cl + Cl | -24.3 |
| O=C(Nc1ncco1)NC1Cc2nnc(Sc3cc[nH]n3)nc2C1 + OO ⇌ O=C(Nc1ncco1)NC1Cc2nnc(S(=O)c3cc[nH]n3)nc2C1 + O | -40.6 |
| O=C(Nc1ncco1)NC1Cc2nnc(Sc3cc[nH]n3)nc2C1 + O[N+](=O)[O-] ⇌ O=C(Nc1ncc([N+](=O)[O-])o1)NC1Cc2nnc(Sc3cc[nH]n3)nc2C1 + O | -22.3 |
| CN(CC#N)C(=O)CC1CC1 + C ⇌ CCC1CC1 + CN(C=O)CC#N | 6.3 |
| CN(CC#N)C(=O)CC1CC1 + C ⇌ CC(=O)N(C)CC#N + CC1CC1 | 2.1 |
| CN(CC#N)C(=O)CC1CC1 + [H][H] ⇌ CCCCC(=O)N(C)CC#N | -36.9 |
| CN(CC#N)C(=O)CC1CC1 + ClCl ⇌ CN(CC#N)C(=O)C(Cl)C1CC1 + Cl | -28.1 |